## Vibrations, computed (gas phase, harmonic)

### C#CC[C@H]1CC[C@@H](c2ccc(N)cc2)CC1, C15H19N

Frequencies (harmonic, cm-1): 28, 34, 65, 75, 133, 163, 197, 221, 237, 261, 305, 333, 349, 376, 388, 396, 416, 450, 473, 522, 538, 549, 624, 640, 646, 652, 652, 741, 789, 795, 801, 828, 833, 848, 886, 910, 939, 940, 953, 962, 969, 1001, 1024, 1034, 1061, 1090, 1096, 1108, 1138, 1146, 1167, 1199, 1210, 1212, 1240, 1266, 1292, 1301, 1304, 1315, 1331, 1352, 1356, 1366, 1376, 1385, 1391, 1395, 1409, 1472, 1477, 1487, 1495, 1498, 1507, 1558, 1633, 1657, 1675, 2172, 2999, 3019, 3022, 3028, 3032, 3043, 3044, 3065, 3076, 3077, 3083, 3089, 3162, 3164, 3179, 3181, 3464, 3562, 3663
Zero-point energy: 801.9 kJ/mol
Entropy at 298.15 K (vibrations below 60 cm^-1 counted as 60): 508.6 J/(mol K)
Rotational constants (GHz): 1.321, 0.229, 0.214

### C#CC[C@H]1CC[C@H](c2ccc(N)cc2)CC1, C15H19N

Frequencies (harmonic, cm-1): 29, 40, 65, 77, 109, 171, 188, 230, 234, 263, 282, 286, 338, 382, 394, 416, 419, 430, 463, 482, 540, 551, 601, 640, 648, 651, 652, 743, 781, 799, 816, 828, 836, 852, 889, 912, 933, 944, 949, 969, 991, 1000, 1033, 1049, 1078, 1087, 1099, 1124, 1135, 1145, 1168, 1199, 1206, 1237, 1244, 1270, 1287, 1302, 1307, 1316, 1331, 1344, 1353, 1360, 1364, 1376, 1394, 1402, 1409, 1472, 1478, 1486, 1490, 1494, 1504, 1559, 1633, 1657, 1675, 2173, 3000, 3002, 3004, 3015, 3020, 3025, 3031, 3061, 3074, 3074, 3078, 3082, 3163, 3164, 3179, 3182, 3465, 3562, 3664
Zero-point energy: 800.9 kJ/mol
Entropy at 298.15 K (vibrations below 60 cm^-1 counted as 60): 511.5 J/(mol K)
Rotational constants (GHz): 1.861, 0.192, 0.189

### C#CC[C@H]1CC[C@@H](c2cccs2)CC1, C13H16S

Frequencies (harmonic, cm-1): 17, 35, 70, 104, 130, 167, 217, 238, 315, 326, 333, 350, 381, 446, 459, 521, 530, 595, 601, 641, 648, 650, 705, 708, 768, 796, 802, 836, 854, 875, 909, 913, 940, 945, 962, 997, 1012, 1060, 1062, 1096, 1098, 1107, 1136, 1166, 1208, 1212, 1214, 1242, 1280, 1298, 1303, 1326, 1328, 1365, 1373, 1378, 1386, 1393, 1401, 1415, 1478, 1486, 1487, 1495, 1498, 1507, 1579, 2173, 3005, 3021, 3022, 3028, 3031, 3043, 3045, 3068, 3079, 3080, 3084, 3089, 3204, 3223, 3256, 3464
Zero-point energy: 670.4 kJ/mol
Entropy at 298.15 K (vibrations below 60 cm^-1 counted as 60): 477.4 J/(mol K)
Rotational constants (GHz): 1.407, 0.310, 0.288